Computed tautomers (isolated molecules, 298.15 K, ±0.3 to 0.7 kcal/mol)

tautomer A	tautomer B	ΔH (A to B) (kcal/mol)	ΔG (A to B) (kcal/mol)
CSC(N=C(O)c1ccccc1)C(C)C	CSC(NC(=O)c1ccccc1)C(C)C	-11.7	-12.5
Nc1ccc(C=C(O)NO)cc1	Nc1ccc(CC(=O)NO)cc1	-21.0	-21.0
Nc1ccc(CC(O)N=O)cc1	Nc1ccc(CC(=O)NO)cc1	-25.4	-25.5
Nc1ccc(CC(O)=NO)cc1	Nc1ccc(CC(=O)NO)cc1	-3.1	-3.1
C=CC(OCC=Cc1ccncc1)C(=C)O	C=CC(OCC=Cc1ccncc1)C(C)=O	-10.6	-11.3
C=C(O)C(=CC)OCC=Cc1ccncc1	C=CC(OCC=Cc1ccncc1)C(C)=O	-6.4	-7.1
CC=C(OCC=Cc1ccncc1)C(C)=O	C=CC(OCC=Cc1ccncc1)C(C)=O	5.4	5.6
C=CC(OCC=Cc1ccncc1)=C(C)O	C=CC(OCC=Cc1ccncc1)C(C)=O	-3.3	-3.8
CC(O)=C1CC2=CC=CC(=N)C2=N1	CC(=O)c1cc2cccc(N)c2[nH]1	-37.9	-38.4
CC(=O)C1=NC2C(=N)C=CCC2=C1	CC(=O)c1cc2cccc(N)c2[nH]1	-40.0	-39.9
CC(=O)C1=Nc2c(N)cccc2C1	CC(=O)c1cc2cccc(N)c2[nH]1	-8.7	-8.8
C=C(O)C1=CC2CC=CC(=N)C2=N1	CC(=O)c1cc2cccc(N)c2[nH]1	-51.6	-52.3
N=C(S)Nc1ccc(Cl)cc1	NC(=S)Nc1ccc(Cl)cc1	-11.1	-10.7
NC(S)=Nc1ccc(Cl)cc1	NC(=S)Nc1ccc(Cl)cc1	-7.4	-7.0
C#CC1CCC(=CO)CC1	C#CC1CCC(C=O)CC1	-7.9	-8.2
C=CC(OCCC=C1C=CC(=N)C=C1)P(C)C	C=CC(OCC=Cc1ccc(N)cc1)P(C)C	-17.0	-17.5
C=C(O)NCC(F)F	CC(=O)NCC(F)F	-25.1	-26.0
CC(O)=NCC(F)F	CC(=O)NCC(F)F	-12.8	-13.3
N=c1nc(CN)[nH][nH]c1=NO	NCc1nnc(NO)c(N)n1	-13.4	-13.8
NCc1n[nH]c(=NO)c(N)n1	NCc1nnc(NO)c(N)n1	8.3	9.1
N=C1NC(CN)=NNC1N=O	NCc1nnc(NO)c(N)n1	-23.4	-23.1
NCC1=NNC(N=O)C(N)=N1	NCc1nnc(NO)c(N)n1	-24.2	-23.5
C=CCC=C(O)Cl	C=CCCC(=O)Cl	-19.2	-18.5
C=C(O)COC(=O)C(N)Cl	CC(=O)COC(=O)C(N)Cl	-11.1	-11.8
CC(O)=COC(O)C(=N)Cl	CC(=O)COC(=O)C(N)Cl	-29.8	-30.0
C=C(O)COC(O)C(=N)Cl	CC(=O)COC(=O)C(N)Cl	-29.0	-29.6
CC(O)=COC(=O)C(N)Cl	CC(=O)COC(=O)C(N)Cl	-12.3	-12.1
C=CCOC(O)=NCO	C=CCOC(=O)NCO	-19.6	-19.9